## Computed conformers (isolated molecules, atoms numbered as in the SMILES, hydrogens last, ±0.4 kJ/mol)

### CO/N=C/c1nc(B(O)O)ccc1N(C)C

conformer: shape | relative energy (kJ/mol)
- 1: C1-O2-N3-C4 179°; N3-C4-C5-N6 25°; N6-C7-B8-O9 -1°; C7-B8-O9-H21 0°; C7-B8-O10-H22 180°; hydrogen bond O9-H···N6 2.21 Å | 0.00
- 2: C1-O2-N3-C4 -179°; N3-C4-C5-N6 175°; N6-C7-B8-O9 0°; C7-B8-O9-H21 0°; C7-B8-O10-H22 180°; hydrogen bond O9-H···N6 2.25 Å | 0.55
- 3: C1-O2-N3-C4 -2°; N3-C4-C5-N6 -171°; N6-C7-B8-O9 1°; C7-B8-O9-H21 0°; C7-B8-O10-H22 1°; hydrogen bond O9-H···N6 2.20 Å | 35.76

### CO/N=C\c1nc(B(O)O)ccc1N(C)C

- 1: C1-O2-N3-C4 -177°; N3-C4-C5-N6 129°; N6-C7-B8-O9 0°; C7-B8-O9-H21 -1°; C7-B8-O10-H22 180°; hydrogen bond O9-H···N6 2.25 Å | 0.00
- 2: C1-O2-N3-C4 178°; N3-C4-C5-N6 48°; N6-C7-B8-O9 179°; C7-B8-O9-H21 179°; C7-B8-O10-H22 0°; hydrogen bond O10-H···N6 2.20 Å | 0.34

### CO/N=C/c1nc(OC(=O)OC)cs1

- 1: C1-O2-N3-C4 179°; N3-C4-C5-N6 179°; N6-C7-O8-C9 -180°; C7-O8-C9-O10 0°; O8-C9-O11-C12 -180° | 0.00
- 2: C1-O2-N3-C4 179°; N3-C4-C5-N6 179°; N6-C7-O8-C9 73°; C7-O8-C9-O10 8°; O8-C9-O11-C12 -179° | 2.98
- 3: C1-O2-N3-C4 179°; N3-C4-C5-N6 179°; N6-C7-O8-C9 69°; C7-O8-C9-O10 -170°; O8-C9-O11-C12 -179° | 10.53
- 4: C1-O2-N3-C4 -178°; N3-C4-C5-N6 -178°; N6-C7-O8-C9 70°; C7-O8-C9-O10 -171°; O8-C9-O11-C12 -179° | 10.55
- 5: C1-O2-N3-C4 -179°; N3-C4-C5-N6 -179°; N6-C7-O8-C9 -179°; C7-O8-C9-O10 0°; O8-C9-O11-C12 0° | 11.56

### CO/N=C\c1nc(OC(=O)OC)cs1

- 1: C1-O2-N3-C4 -179°; N3-C4-C5-N6 -180°; N6-C7-O8-C9 179°; C7-O8-C9-O10 0°; O8-C9-O11-C12 -180° | 0.00
- 2: C1-O2-N3-C4 -178°; N3-C4-C5-N6 180°; N6-C7-O8-C9 -74°; C7-O8-C9-O10 -6°; O8-C9-O11-C12 179° | 3.06
- 3: C1-O2-N3-C4 -179°; N3-C4-C5-N6 -180°; N6-C7-O8-C9 -69°; C7-O8-C9-O10 169°; O8-C9-O11-C12 179° | 10.61
- 4: C1-O2-N3-C4 177°; N3-C4-C5-N6 -179°; N6-C7-O8-C9 -69°; C7-O8-C9-O10 170°; O8-C9-O11-C12 179° | 10.63
- 5: C1-O2-N3-C4 179°; N3-C4-C5-N6 -180°; N6-C7-O8-C9 178°; C7-O8-C9-O10 0°; O8-C9-O11-C12 0° | 11.50

### CO/N=C/c1nnncc1NC[C@@H]1C[C@@H]1C(=O)N[C@@H]1CCNC1

- 1: C1-O2-N3-C4 170°; N3-C4-C5-N6 176°; C9-C10-N11-C12 7°; C10-N11-C12-C13 66°; N11-C12-C13-C14 132°; hydrogen bond N11-H···N3 2.00 Å | 0.00
- 2: C1-O2-N3-C4 178°; N3-C4-C5-N6 179°; C9-C10-N11-C12 10°; C10-N11-C12-C13 80°; N11-C12-C13-C14 155°; hydrogen bond N11-H···N3 1.99 Å | 8.79
- 3: C1-O2-N3-C4 -180°; N3-C4-C5-N6 179°; C9-C10-N11-C12 -7°; C10-N11-C12-C13 -75°; N11-C12-C13-C14 -83°; hydrogen bond N11-H···N3 1.98 Å | 10.05
- 4: C1-O2-N3-C4 179°; N3-C4-C5-N6 180°; C9-C10-N11-C12 -6°; C10-N11-C12-C13 -75°; N11-C12-C13-C14 -81°; hydrogen bond N11-H···N3 1.98 Å | 10.11
- 5: C1-O2-N3-C4 179°; N3-C4-C5-N6 180°; C9-C10-N11-C12 9°; C10-N11-C12-C13 81°; N11-C12-C13-C14 154°; hydrogen bond N11-H···N3 1.99 Å | 14.66

### CO/N=C/c1nnncc1NC[C@@H]1C[C@@H]1C(=O)N[C@H]1CCNC1

- 1: C1-O2-N3-C4 172°; N3-C4-C5-N6 179°; C9-C10-N11-C12 14°; C10-N11-C12-C13 60°; N11-C12-C13-C14 123°; hydrogen bond N11-H···N3 1.97 Å | 0.00
- 2: C1-O2-N3-C4 176°; N3-C4-C5-N6 178°; C9-C10-N11-C12 -1°; C10-N11-C12-C13 -178°; N11-C12-C13-C14 145°; hydrogen bond N11-H···N3 2.01 Å | 2.59
- 3: C1-O2-N3-C4 -178°; N3-C4-C5-N6 179°; C9-C10-N11-C12 -16°; C10-N11-C12-C13 -90°; N11-C12-C13-C14 166°; hydrogen bond N11-H···N3 1.97 Å | 15.16
- 4: C1-O2-N3-C4 180°; N3-C4-C5-N6 -180°; C9-C10-N11-C12 5°; C10-N11-C12-C13 93°; N11-C12-C13-C14 -72°; hydrogen bond N11-H···N3 1.97 Å | 16.28
- 5: C1-O2-N3-C4 179°; N3-C4-C5-N6 180°; C9-C10-N11-C12 9°; C10-N11-C12-C13 82°; N11-C12-C13-C14 155°; hydrogen bond N11-H···N3 2.00 Å | 18.68